Computed bond strengths of ClC1CCCSC1COc1nccnn1 (gas phase, 298.15 K, some bonds left out, machine-learned potential, ±0.6 kcal/mol):

| bond | radicals formed | bond dissociation enthalpy (kcal/mol) |
| --- | --- | --- |
| C-Cl | chlorine atom ([Cl]) + [CH]1CCCSC1COc1nccnn1 | 84.8 |
| C-C | ClC1[CH]SCCC1 + [CH2]Oc1nccnn1 | 81.5 |
| C-O | [CH2]C1SCCCC1Cl + [O]c1nccnn1 | 72.6 |
| C-O | [O]CC1SCCCC1Cl + [c]1nccnn1 | 107.9 |
| C-H | Cl[C]1CCCSC1COc1nccnn1 + hydrogen atom ([H]) | 96.9 |
| C-H | ClC1[CH]CCSC1COc1nccnn1 + hydrogen atom ([H]) | 99.8 |
| C-H | ClC1C[CH]CSC1COc1nccnn1 + hydrogen atom ([H]) | 98.8 |
| C-H | ClC1CC[CH]SC1COc1nccnn1 + hydrogen atom ([H]) | 93.9 |
| C-H | ClC1CCCSC1[CH]Oc1nccnn1 + hydrogen atom ([H]) | 97.7 |
| C-H | ClC1CCCSC1COc1n[c]cnn1 + hydrogen atom ([H]) | 105.2 |
| C-H | ClC1CCCSC1COc1nc[c]nn1 + hydrogen atom ([H]) | 110.5 |